Conformers (computed, gas phase, atoms numbered as in the SMILES, hydrogens last, from a machine-learned potential, ±0.1 kcal/mol)

C#CN(C)[C@]1(C(N)=O)N[C@@]2(C=O)SCC[C@H]21:

conformer: shape | energy above the lowest (kcal/mol)
1: C2-N3-C5-C6 -79°; N3-C5-C6-N7 50°; C5-C6-N7-H21 -7°; N9-C10-C11-O12 -126°; hydrogen bond N9-H···O8 2.21 Å | 0.00
2: C2-N3-C5-C6 -78°; N3-C5-C6-N7 49°; C5-C6-N7-H21 -178°; N9-C10-C11-O12 -129°; hydrogen bond N9-H···O8 2.18 Å | 2.07
3: C2-N3-C5-C6 77°; N3-C5-C6-N7 -118°; C5-C6-N7-H21 -5°; N9-C10-C11-O12 -129° | 3.34
4: C2-N3-C5-C6 167°; N3-C5-C6-N7 -108°; C5-C6-N7-H21 -178°; N9-C10-C11-O12 -140° | 4.84

C#CCCC(=O)[C@H](O)S(C)(=O)=O:

1: C2-C3-C4-C5 53°; C3-C4-C5-O6 -136°; C4-C5-C7-O8 -177°; C5-C7-O8-H19 -10°; C5-C7-S9-C10 167°; hydrogen bond O8-H···O6 1.94 Å | 0.00
2: C2-C3-C4-C5 -69°; C3-C4-C5-O6 -23°; C4-C5-C7-O8 -180°; C5-C7-O8-H19 -8°; C5-C7-S9-C10 166°; hydrogen bond O8-H···O6 1.95 Å | 0.43
3: C2-C3-C4-C5 -179°; C3-C4-C5-O6 2°; C4-C5-C7-O8 -174°; C5-C7-O8-H19 -12°; C5-C7-S9-C10 166°; hydrogen bond O8-H···O6 1.96 Å | 0.46

C[Si](C)(C)CCc1ccco1:

1: C1-Si2-C5-C6 165°; Si2-C5-C6-C7 58°; C5-C6-C7-C8 -123° | 0.00
2: C1-Si2-C5-C6 76°; Si2-C5-C6-C7 -58°; C5-C6-C7-C8 -79° | 0.94
3: C1-Si2-C5-C6 -55°; Si2-C5-C6-C7 -177°; C5-C6-C7-C8 -113° | 1.04

CC#CCC(N)(O)O:

1: C3-C4-C5-N6 52°; C4-C5-N6-H14 66°; C4-C5-O7-H16 -179°; C4-C5-O8-H17 157° | 0.00
2: C3-C4-C5-N6 172°; C4-C5-N6-H14 50°; C4-C5-O7-H16 -175°; C4-C5-O8-H17 -49° | 0.17
3: C3-C4-C5-N6 -58°; C4-C5-N6-H14 -48°; C4-C5-O7-H16 53°; C4-C5-O8-H17 172° | 0.78
4: C3-C4-C5-N6 170°; C4-C5-N6-H14 -158°; C4-C5-O7-H16 171°; C4-C5-O8-H17 -49° | 1.00
5: C3-C4-C5-N6 -180°; C4-C5-N6-H14 -84°; C4-C5-O7-H16 50°; C4-C5-O8-H17 -46° | 1.01